Calculated proton affinities of N#CCC=CCBr (gas phase, 298.15 K, ±0.4 kcal/mol)

ion formed: atom | proton affinity (kcal/mol)
[NH+]#CCC=CCBr: N | 188.1